# Bonds broken and formed (computed, gas phase, 298.15 K, bond dissociation enthalpies in kJ/mol, machine-learned potential, ±2 kJ/mol)

COC(=O)C1CCC([N+](=O)[O-])C1 + methane, C -> CC(=O)C1CCC([N+](=O)[O-])C1 + methanol, CO: ΔH 65.9 kJ/mol
  broken: C-O in COC(=O)C1CCC([N+](=O)[O-])C1 423.0, C-H in methane, C 438.0
  formed: C-C in CC(=O)C1CCC([N+](=O)[O-])C1 357.0, O-H in methanol, CO 438.1